# Bond dissociation enthalpy by substituent (computed, gas phase, 298.15 K, ±0.5 kcal/mol)

substituent: molecule; product; bond dissociation enthalpy (kcal/mol)
- acetamido: COC(=O)CC(=O)Nc1cccc(NC(C)=O)c1; COC(=O)CC(=O)Nc1c[c]cc(NC(C)=O)c1 + [H]; 111.4
- dimethylamino: COC(=O)CC(=O)Nc1cccc(N(C)C)c1; COC(=O)CC(=O)Nc1c[c]cc(N(C)C)c1 + [H]; 112.4
- tert-butyl: COC(=O)CC(=O)Nc1cccc(C(C)(C)C)c1; COC(=O)CC(=O)Nc1c[c]cc(C(C)(C)C)c1 + [H]; 112.4
- methyl: COC(=O)CC(=O)Nc1cccc(C)c1; COC(=O)CC(=O)Nc1c[c]cc(C)c1 + [H]; 112.5
- H: COC(=O)CC(=O)Nc1ccccc1; COC(=O)CC(=O)Nc1c[c]ccc1 + [H]; 112.5
- isopropyl: COC(=O)CC(=O)Nc1cccc(C(C)C)c1; COC(=O)CC(=O)Nc1c[c]cc(C(C)C)c1 + [H]; 112.5
- ethyl: CCc1cccc(NC(=O)CC(=O)OC)c1; CCc1c[c]cc(NC(=O)CC(=O)OC)c1 + [H]; 112.5
- hydroxymethyl: COC(=O)CC(=O)Nc1cccc(CO)c1; COC(=O)CC(=O)Nc1c[c]cc(CO)c1 + [H]; 112.6
- aminomethyl: COC(=O)CC(=O)Nc1cccc(CN)c1; COC(=O)CC(=O)Nc1c[c]cc(CN)c1 + [H]; 112.6
- amino: COC(=O)CC(=O)Nc1cccc(N)c1; COC(=O)CC(=O)Nc1c[c]cc(N)c1 + [H]; 112.6
- bromo: COC(=O)CC(=O)Nc1cccc(Br)c1; COC(=O)CC(=O)Nc1c[c]cc(Br)c1 + [H]; 112.6
- cyclopropyl: COC(=O)CC(=O)Nc1cccc(C2CC2)c1; COC(=O)CC(=O)Nc1c[c]cc(C2CC2)c1 + [H]; 112.7
- methylthio: COC(=O)CC(=O)Nc1cccc(SC)c1; COC(=O)CC(=O)Nc1c[c]cc(SC)c1 + [H]; 112.7
- chloro: COC(=O)CC(=O)Nc1cccc(Cl)c1; COC(=O)CC(=O)Nc1c[c]cc(Cl)c1 + [H]; 112.8
- methoxy: COC(=O)CC(=O)Nc1cccc(OC)c1; COC(=O)CC(=O)Nc1c[c]cc(OC)c1 + [H]; 112.8
- acetyl: COC(=O)CC(=O)Nc1cccc(C(C)=O)c1; COC(=O)CC(=O)Nc1c[c]cc(C(C)=O)c1 + [H]; 112.8
- vinyl: C=Cc1cccc(NC(=O)CC(=O)OC)c1; C=Cc1c[c]cc(NC(=O)CC(=O)OC)c1 + [H]; 112.8
- ethynyl: C#Cc1cccc(NC(=O)CC(=O)OC)c1; C#Cc1c[c]cc(NC(=O)CC(=O)OC)c1 + [H]; 112.8
- methoxycarbonyl: COC(=O)CC(=O)Nc1cccc(C(=O)OC)c1; COC(=O)CC(=O)Nc1c[c]cc(C(=O)OC)c1 + [H]; 112.8
- mercapto: COC(=O)CC(=O)Nc1cccc(S)c1; COC(=O)CC(=O)Nc1c[c]cc(S)c1 + [H]; 112.9
- hydroxy: COC(=O)CC(=O)Nc1cccc(O)c1; COC(=O)CC(=O)Nc1c[c]cc(O)c1 + [H]; 112.9
- carboxy: COC(=O)CC(=O)Nc1cccc(C(=O)O)c1; COC(=O)CC(=O)Nc1c[c]cc(C(=O)O)c1 + [H]; 112.9
- formyl: COC(=O)CC(=O)Nc1cccc(C=O)c1; COC(=O)CC(=O)Nc1c[c]cc(C=O)c1 + [H]; 112.9
- carbamoyl: COC(=O)CC(=O)Nc1cccc(C(N)=O)c1; COC(=O)CC(=O)Nc1c[c]cc(C(N)=O)c1 + [H]; 112.9
- methylsulfonyl: COC(=O)CC(=O)Nc1cccc(S(C)(=O)=O)c1; COC(=O)CC(=O)Nc1c[c]cc(S(C)(=O)=O)c1 + [H]; 113.0
- acetoxy: COC(=O)CC(=O)Nc1cccc(OC(C)=O)c1; COC(=O)CC(=O)Nc1c[c]cc(OC(C)=O)c1 + [H]; 113.1
- fluoro: COC(=O)CC(=O)Nc1cccc(F)c1; COC(=O)CC(=O)Nc1c[c]cc(F)c1 + [H]; 113.2
- trifluoromethyl: COC(=O)CC(=O)Nc1cccc(C(F)(F)F)c1; COC(=O)CC(=O)Nc1c[c]cc(C(F)(F)F)c1 + [H]; 113.2
- cyano: COC(=O)CC(=O)Nc1cccc(C#N)c1; COC(=O)CC(=O)Nc1c[c]cc(C#N)c1 + [H]; 113.3
- nitro: COC(=O)CC(=O)Nc1cccc([N+](=O)[O-])c1; COC(=O)CC(=O)Nc1c[c]cc([N+](=O)[O-])c1 + [H]; 113.3

- amino: CC(=O)CC(=O)C(=O)CN; CC(=O)CC(=O)C(=O)[CH]N + [H]; 71.6
- 4-cyanophenyl: CC(=O)CC(=O)C(=O)Cc1ccc(C#N)cc1; CC(=O)CC(=O)C(=O)[CH]c1ccc(C#N)cc1 + [H]; 83.1
- phenoxy: CC(=O)CC(=O)C(=O)COc1ccccc1; CC(=O)CC(=O)C(=O)[CH]Oc1ccccc1 + [H]; 85.3
- chloro: CC(=O)CC(=O)C(=O)CCl; CC(=O)CC(=O)C(=O)[CH]Cl + [H]; 88.3
- 2-hydroxyethyl: CC(=O)CC(=O)C(=O)CCCO; CC(=O)CC(=O)C(=O)[CH]CCO + [H]; 90.5
- 2-oxopropyl: CC(=O)CCC(=O)C(=O)CC(C)=O; CC(=O)C[CH]C(=O)C(=O)CC(C)=O + [H]; 90.7
- chloromethyl: CC(=O)CC(=O)C(=O)CCCl; CC(=O)CC(=O)C(=O)[CH]CCl + [H]; 92.0
- H: CC(=O)CC(=O)C(C)=O; [CH2]C(=O)C(=O)CC(C)=O + [H]; 95.5
- nitro: CC(=O)CC(=O)C(=O)C[N+](=O)[O-]; CC(=O)CC(=O)C(=O)[CH][N+](=O)[O-] + [H]; 97.3

- 2-thienyl: CCCc1cccs1; CC[CH]c1cccs1 + [H]; 85.0
- 2-furyl: CCCc1ccco1; CC[CH]c1ccco1 + [H]; 85.2
- vinyl: C=CCCC; C=C[CH]CC + [H]; 85.5
- isopropenyl: C=C(C)CCC; C=C(C)[CH]CC + [H]; 87.0
- 4-cyanophenyl: CCCc1ccc(C#N)cc1; CC[CH]c1ccc(C#N)cc1 + [H]; 87.5
- 4-fluorophenyl: CCCc1ccc(F)cc1; CC[CH]c1ccc(F)cc1 + [H]; 88.1
- 4-(trifluoromethyl)phenyl: CCCc1ccc(C(F)(F)F)cc1; CC[CH]c1ccc(C(F)(F)F)cc1 + [H]; 88.2
- 4-pyridyl: CCCc1ccncc1; CC[CH]c1ccncc1 + [H]; 88.5
- propynyl: CC#CCCC; CC#C[CH]CC + [H]; 88.9
- ethynyl: C#CCCC; C#C[CH]CC + [H]; 89.3
- acetyl: CCCC(C)=O; CC[CH]C(C)=O + [H]; 92.0
- amino: CCCN; CC[CH]N + [H]; 92.3
- methylthio: CCCSC; CC[CH]SC + [H]; 92.8
- acetamido: CCCNC(C)=O; CC[CH]NC(C)=O + [H]; 93.4
- dihydroxyboryl: CCCB(O)O; CC[CH]B(O)O + [H]; 94.1
- carboxy: CCCC(=O)O; CC[CH]C(=O)O + [H]; 94.2
- methoxycarbonyl: CCCC(=O)OC; CC[CH]C(=O)OC + [H]; 94.2
- carbamoyl: CCCC(N)=O; CC[CH]C(N)=O + [H]; 94.5
- hydroxy: CCCO; CC[CH]O + [H]; 95.1
- methoxy: CCCOC; CC[CH]OC + [H]; 95.3
- dimethylphosphino: CCCP(C)C; CC[CH]P(C)C + [H]; 95.7
- phenoxy: CCCOc1ccccc1; CC[CH]Oc1ccccc1 + [H]; 96.5
- nitro: CCC[N+](=O)[O-]; CC[CH][N+](=O)[O-] + [H]; 96.8
- trimethylsilyl: CCC[Si](C)(C)C; CC[CH][Si](C)(C)C + [H]; 97.9
- chloromethyl: CCCCCl; CC[CH]CCl + [H]; 97.9
- acetoxy: CCCOC(C)=O; CC[CH]OC(C)=O + [H]; 98.2
- methyl: CCCC; C[CH]CC + [H]; 98.7
- ethyl: CCCCC; CC[CH]CC + [H]; 98.9
- aminomethyl: CCCCN; CC[CH]CN + [H]; 99.1
- isopropyl: CCCC(C)C; CC[CH]C(C)C + [H]; 99.2
- carboxymethyl: CCCCC(=O)O; CC[CH]CC(=O)O + [H]; 99.4
- hydroxymethyl: CCCCO; CC[CH]CO + [H]; 99.4
- 2-oxopropyl: CCCCC(C)=O; CC[CH]CC(C)=O + [H]; 99.6
- fluoromethyl: CCCCF; CC[CH]CF + [H]; 99.9
- propargyl: C#CCCCC; C#CC[CH]CC + [H]; 99.9
- methoxymethyl: CCCCOC; CC[CH]COC + [H]; 100.1
- cyanomethyl: CCCCC#N; CC[CH]CC#N + [H]; 100.3
- methylsulfonyl: CCCS(C)(=O)=O; CC[CH]S(C)(=O)=O + [H]; 100.6
- difluoromethyl: CCCC(F)F; CC[CH]C(F)F + [H]; 101.3
- H: CCC; [CH2]CC + [H]; 101.4